# Deprotonation enthalpies of CCc1ccc2cc(NC)cnc2c1 (calculated, isolated molecules, 298.15 K, from a machine-learned potential, ±2 kJ/mol)

ion formed: atom; deprotonation enthalpy (kJ/mol)
- CCc1ccc2cc([N-]C)cnc2c1: N; 1482.0